# Geometry (calculated, isolated molecules, Å, at the energy minimum)

17
C4H11NO
H -1.20 -0.37 -1.96
C -0.38 1.76 -0.61
O -0.70 -1.99 -0.87
C -0.43 -0.65 -1.25
H 0.54 1.91 -1.19
H 0.75 0.88 1.63
C -0.44 0.33 -0.08
H -0.38 2.48 0.21
H 1.51 -1.45 1.99
H -0.10 -1.31 2.13
H -1.22 1.97 -1.26
N 0.66 -1.26 1.47
H 1.66 0.15 0.31
H -0.14 -2.15 -0.09
H -1.37 0.19 0.47
H 0.54 -0.58 -1.76
C 0.73 0.08 0.87

Structure: C[C@H](CN)CO

17
C5H9F2N
H -0.61 1.89 0.02
N 0.56 0.64 2.11
C -0.98 -0.13 -0.73
H 0.33 -1.83 -0.42
H 1.58 -0.23 0.42
H 0.86 0.01 -1.97
F -1.18 -1.83 0.87
H -0.06 -0.15 2.23
C -0.01 0.57 -1.65
H -2.03 0.09 -0.83
H 1.32 0.52 2.76
C -0.72 -1.55 -0.38
H -0.42 1.24 -2.39
C -0.09 0.96 -0.20
H 1.78 1.49 0.66
C 1.05 0.68 0.74
F -1.39 -2.37 -1.23

Structure: NC[C@H]1C[C@H]1C(F)F

17
C5H9F2N
H 2.06 -1.02 -0.71
H -0.81 -0.05 -1.39
C 0.99 -1.10 -0.59
H -2.09 0.73 0.99
C 0.86 1.34 -1.38
H 0.98 0.30 1.11
H -0.54 -1.50 2.06
C 0.16 0.11 -0.92
F 0.11 2.44 -1.11
H -1.41 -1.55 0.54
N -1.82 0.10 1.73
H 0.57 -2.06 -0.85
H -1.38 0.67 2.44
C 0.33 -0.32 0.50
F 1.03 1.32 -2.73
H 1.83 1.47 -0.92
C -0.87 -0.89 1.22

Structure: NC[C@H]1C[C@@H]1C(F)F